Geometry and vibrations, calculated (gas phase, Å, at the energy minimum)

**C=C[C@H](N)C(=O)NCc1ccc(C)cc1, C12H16N2O**

Harmonic vibrations (cm^-1): 19, 20, 32, 36, 67, 110, 122, 169, 226, 240, 282, 294, 326, 342, 373, 411, 416, 470, 484, 509, 581, 620, 627, 651, 665, 724, 761, 790, 830, 854, 862, 865, 875, 934, 963, 970, 996, 1004, 1026, 1033, 1041, 1044, 1065, 1099, 1131, 1148, 1203, 1228, 1232, 1244, 1247, 1276, 1290, 1312, 1331, 1354, 1389, 1405, 1417, 1446, 1450, 1482, 1496, 1503, 1554, 1558, 1624, 1663, 1665, 1690, 1734, 3027, 3039, 3066, 3105, 3124, 3127, 3149, 3162, 3169, 3180, 3190, 3192, 3240, 3503, 3592, 3595
Zero-point energy: 164.9 kcal/mol
Entropy at 298.15 K (vibrations below 60 cm^-1 counted as 60): 521.2 J/(mol K)
Rotational constants (GHz): 1.543, 0.244, 0.238

31
C=C[C@H](N)C(=O)NCc1ccc(C)cc1 C12H16N2O
H 2.30 -4.63 2.72
N -0.44 0.46 -1.37
C -0.19 -1.68 -0.17
C -1.33 4.94 -1.72
N 0.71 2.83 -1.72
H -0.45 5.11 -2.33
C -0.56 -1.44 1.16
H -2.12 5.67 -1.78
H 1.36 3.56 -1.49
H -0.23 -1.93 3.21
H -1.94 -0.92 -1.15
H 1.12 -2.80 -1.45
C 1.78 -3.74 3.07
C -1.44 3.88 -0.92
H -0.64 -1.41 -2.24
C 1.46 -3.27 0.62
H 0.35 3.03 -2.64
C 1.09 -3.04 1.94
C 0.82 -2.60 -0.43
H 2.52 -3.09 3.54
H 2.24 -3.98 0.40
H 0.47 0.70 -1.74
H -1.35 -0.73 1.36
C -0.86 -0.93 -1.29
H 1.07 -4.04 3.84
H -2.33 3.73 -0.32
C 0.07 -2.11 2.19
C -0.39 2.81 -0.76
O -2.11 1.27 -0.07
C -1.08 1.44 -0.70
H 0.05 2.92 0.24

**C=CC[C@H](N)C(=O)NCCl, C6H11ClN2O**

Harmonic vibrations (cm^-1): 28, 53, 71, 89, 106, 208, 240, 275, 319, 324, 402, 428, 484, 522, 580, 671, 698, 710, 794, 826, 882, 910, 938, 943, 1015, 1036, 1056, 1075, 1145, 1164, 1197, 1235, 1265, 1276, 1306, 1319, 1342, 1360, 1414, 1456, 1481, 1483, 1543, 1666, 1690, 1759, 3048, 3062, 3110, 3124, 3139, 3156, 3200, 3234, 3485, 3583, 3589
Zero-point energy: 109.4 kcal/mol
Entropy at 298.15 K (vibrations below 60 cm^-1 counted as 60): 444.2 J/(mol K)
Rotational constants (GHz): 1.645, 0.635, 0.571

21
C=CC[C@H](N)C(=O)NCCl C6H11ClN2O
H -1.55 -2.14 -0.45
H -0.09 -2.74 -2.29
H 1.41 -1.49 0.07
H 1.73 -2.49 -2.12
H -0.20 2.15 -0.23
C 1.09 2.64 1.38
C -0.18 0.61 1.09
H -2.10 0.34 -1.59
C 0.56 -1.83 -0.50
N -1.21 0.52 -1.15
N 0.12 1.88 0.69
C -1.15 -0.12 0.16
H -0.79 -1.99 1.14
O 0.24 0.11 2.11
C -0.79 -1.61 0.12
H -2.13 -0.02 0.63
H -0.50 0.13 -1.76
H 1.14 2.31 2.41
C 0.75 -2.38 -1.71
Cl 2.76 2.42 0.71
H 0.89 3.70 1.31

**C=CC[C@H](N)C(=O)NCS(C)(=O)=O, C7H14N2O3S**

Harmonic vibrations (cm^-1): 28, 46, 68, 86, 99, 102, 175, 188, 202, 232, 234, 269, 296, 315, 341, 378, 430, 458, 475, 521, 545, 635, 649, 665, 704, 760, 792, 839, 874, 917, 947, 958, 974, 979, 989, 1025, 1028, 1092, 1131, 1152, 1174, 1202, 1247, 1260, 1290, 1322, 1331, 1340, 1360, 1372, 1378, 1390, 1439, 1452, 1458, 1461, 1484, 1555, 1663, 1693, 1745, 3020, 3034, 3064, 3078, 3102, 3138, 3152, 3165, 3170, 3186, 3235, 3510, 3593, 3594
Zero-point energy: 139.0 kcal/mol
Entropy at 298.15 K (vibrations below 60 cm^-1 counted as 60): 508.4 J/(mol K)
Rotational constants (GHz): 1.128, 0.475, 0.421

27
C=CC[C@H](N)C(=O)NCS(C)(=O)=O C7H14N2O3S
C 0.13 0.94 -1.90
H -1.54 -0.56 2.88
H -0.15 -0.61 -3.35
S 0.10 1.04 2.61
C -0.65 -0.55 2.24
H -2.32 -0.78 -2.49
C -0.68 -1.41 -1.44
C -0.18 -1.35 -0.00
O 0.89 -1.84 0.32
H 1.58 0.80 0.80
H 0.04 -1.32 2.54
H 2.24 0.13 2.32
C 1.69 0.95 1.87
N -1.00 -0.71 0.86
H 2.17 1.90 2.08
C 1.21 1.69 -1.67
O -0.66 2.05 1.92
H -2.69 -1.79 -1.26
H 2.21 1.27 -1.77
C 0.19 -0.50 -2.31
N -2.08 -1.02 -1.53
H 1.22 -0.85 -2.27
H -0.50 -2.44 -1.76
H 1.13 2.72 -1.37
O 0.25 1.09 4.03
H -1.79 -0.23 0.47
H -0.85 1.39 -1.79

**C=CC[C@H](N)C(=O)NCc1ccc([N+](=O)[O-])cc1, C12H15N3O3**

Harmonic vibrations (cm^-1): 11, 21, 30, 52, 63, 88, 96, 108, 161, 212, 224, 240, 267, 288, 310, 344, 381, 415, 418, 428, 480, 504, 527, 533, 592, 640, 644, 660, 681, 715, 770, 797, 817, 830, 856, 872, 883, 891, 910, 938, 944, 986, 1007, 1010, 1032, 1037, 1043, 1072, 1112, 1123, 1133, 1162, 1195, 1198, 1234, 1248, 1262, 1278, 1306, 1317, 1338, 1351, 1359, 1386, 1391, 1412, 1451, 1456, 1481, 1483, 1533, 1557, 1586, 1650, 1656, 1663, 1689, 1729, 3049, 3066, 3071, 3110, 3127, 3137, 3151, 3182, 3198, 3233, 3233, 3236, 3486, 3588, 3590
Zero-point energy: 167.3 kcal/mol
Entropy at 298.15 K (vibrations below 60 cm^-1 counted as 60): 562.3 J/(mol K)
Rotational constants (GHz): 0.699, 0.215, 0.189

33
C=CC[C@H](N)C(=O)NCc1ccc([N+](=O)[O-])cc1 C12H15N3O3
H 1.74 -1.10 2.89
O -2.14 -1.49 0.03
H -1.60 1.37 -1.13
H -0.26 3.22 1.58
N -1.83 0.72 -0.40
N 3.32 0.98 3.37
H -2.58 0.44 1.50
H 1.50 -1.82 -3.77
H -0.54 -1.04 1.87
H 2.01 3.15 2.59
C 0.17 2.27 1.86
C 1.29 -0.17 2.59
C -1.90 1.13 0.99
N -1.25 0.34 -2.95
C -1.76 -0.84 -2.26
H -1.39 -2.93 -1.94
H 2.55 -1.61 -2.26
C -0.54 1.10 1.65
H -0.86 -2.33 -3.52
H -2.32 2.13 1.04
O 3.78 -0.12 3.65
O 3.89 2.04 3.55
C 1.57 -1.76 -2.69
C 1.98 1.02 2.78
H -0.23 0.32 -2.96
C -1.93 -0.58 -0.76
C -0.90 -2.10 -2.46
C 0.02 -0.13 2.03
C 1.44 2.25 2.43
H 0.58 -1.85 -0.84
H -2.76 -1.04 -2.63
H -1.56 0.35 -3.91
C 0.49 -1.91 -1.92

**C=CCCNC(=O)[C@H](N)C(C)(C)C, C10H20N2O**

Harmonic vibrations (cm^-1): 31, 47, 60, 78, 91, 111, 194, 225, 228, 260, 263, 271, 294, 298, 325, 353, 380, 384, 408, 423, 461, 487, 560, 617, 659, 682, 723, 795, 825, 880, 889, 927, 937, 945, 953, 958, 968, 995, 1026, 1043, 1050, 1075, 1118, 1124, 1156, 1172, 1244, 1250, 1260, 1278, 1300, 1306, 1323, 1362, 1366, 1372, 1400, 1401, 1406, 1432, 1460, 1480, 1486, 1490, 1494, 1496, 1508, 1518, 1529, 1559, 1662, 1693, 1732, 3006, 3023, 3029, 3033, 3037, 3061, 3089, 3098, 3102, 3104, 3107, 3113, 3121, 3139, 3141, 3149, 3234, 3509, 3596, 3612
Zero-point energy: 185.6 kcal/mol
Entropy at 298.15 K (vibrations below 60 cm^-1 counted as 60): 515.9 J/(mol K)
Rotational constants (GHz): 1.218, 0.451, 0.418

33
C=CCCNC(=O)[C@H](N)C(C)(C)C C10H20N2O
H -4.38 2.81 -0.75
H -3.01 3.98 -0.32
H 2.01 -0.52 2.44
C -3.34 2.97 -0.52
C 1.94 -0.53 -0.21
H 2.50 -2.34 -1.27
C -2.66 -0.37 0.48
C 1.02 -1.26 0.81
H -2.99 -1.38 0.25
C -2.48 1.95 -0.49
H 3.71 -1.34 0.76
H 3.37 0.34 1.21
H -1.44 2.14 -0.26
H -3.90 0.47 -1.05
H 1.08 -1.54 -1.94
H 1.36 -2.31 0.85
N -1.27 -0.46 0.89
C -0.42 -1.33 0.31
N 1.06 -0.61 2.12
H 0.45 0.78 -1.10
H 2.10 1.39 -1.18
C 3.34 -0.39 0.39
H 1.22 1.44 0.35
H 0.58 -1.18 2.80
O -0.77 -2.13 -0.55
C 1.39 0.85 -0.55
C -2.86 0.52 -0.75
H 4.03 -0.03 -0.37
C 2.05 -1.37 -1.48
H -2.26 0.11 -1.56
H 2.69 -0.85 -2.20
H -0.88 0.19 1.55
H -3.24 0.01 1.32

**C=CCCNC(=O)[C@H](N)CC(C)=O, C9H16N2O2**

Harmonic vibrations (cm^-1): 13, 33, 51, 59, 74, 95, 128, 169, 184, 197, 269, 305, 319, 330, 350, 414, 440, 452, 489, 516, 566, 647, 659, 684, 763, 826, 856, 865, 888, 906, 937, 942, 984, 997, 1021, 1024, 1053, 1071, 1128, 1139, 1170, 1186, 1216, 1239, 1253, 1259, 1282, 1319, 1324, 1356, 1377, 1395, 1404, 1421, 1458, 1459, 1474, 1484, 1487, 1523, 1564, 1660, 1694, 1725, 1761, 3022, 3040, 3040, 3044, 3053, 3090, 3111, 3114, 3119, 3139, 3147, 3165, 3237, 3498, 3572, 3592
Zero-point energy: 156.3 kcal/mol
Entropy at 298.15 K (vibrations below 60 cm^-1 counted as 60): 515.0 J/(mol K)
Rotational constants (GHz): 1.467, 0.398, 0.369

29
C=CCCNC(=O)[C@H](N)CC(C)=O C9H16N2O2
H -2.77 1.89 -1.41
H -0.83 2.37 0.15
H -2.26 1.01 -4.26
C -1.85 0.20 -2.32
O 0.91 0.89 -1.55
C 0.33 0.73 -0.49
H 3.62 -1.42 1.73
H 0.46 -2.01 4.33
C 2.66 -0.92 1.84
H -2.51 1.21 1.18
H 2.83 0.03 2.34
C 1.13 -1.36 3.78
H -2.19 -0.18 0.39
C -1.64 0.23 -3.80
C -1.04 1.37 -0.23
H -1.86 -0.74 -4.24
N 0.83 0.03 0.54
C 2.09 -0.67 0.45
C -1.76 1.52 -1.58
H 1.96 -1.62 -0.08
H 1.29 -0.36 4.17
H -1.23 2.24 -2.20
N -1.77 0.64 0.80
O -2.08 -0.84 -1.72
H 2.77 -0.07 -0.15
H 1.56 -2.78 2.31
H -0.60 0.50 -3.98
C 1.75 -1.77 2.67
H 0.20 -0.14 1.32